Geometry (calculated, gas phase, Å, at the energy minimum)

CO[C@@H](N[C@@H]1CCC[C@H](NCOc2nnc[nH]2)O1)[N@@]1C[C@@H]1C, C13H24N6O3

46
CO[C@@H](N[C@@H]1CCC[C@H](NCOc2nnc[nH]2)O1)[N@@]1C[C@@H]1C C13H24N6O3
H -0.874 -2.051 0.720
C 1.135 -3.556 1.437
N 0.914 -2.175 1.851
H -0.764 -3.399 2.542
H 3.132 -3.738 0.693
N 0.712 -1.120 -0.206
H -2.344 2.423 -0.789
H 3.004 -3.699 2.454
C 0.308 -3.264 2.628
C 0.042 0.010 -3.738
O 0.171 3.537 -0.631
C -0.976 3.686 -1.522
H 1.529 -0.562 0.006
N -1.181 2.961 2.509
H 0.677 0.055 -4.622
C -1.245 1.307 -2.072
C 0.795 -0.633 -2.578
C -0.169 3.267 0.624
H -0.513 3.939 -2.469
C -0.449 1.403 -3.359
C -1.335 -0.522 2.710
O -0.422 0.762 -1.038
H -1.767 0.438 2.978
H 2.551 -5.162 1.566
H -0.819 -0.614 -3.999
H -2.085 0.616 -2.227
H -2.134 -1.203 2.398
N -1.348 3.340 1.177
C 0.003 -1.436 0.993
H -0.823 -0.950 3.574
N 0.773 2.870 1.514
N -1.810 2.549 -1.639
C 2.538 -4.073 1.544
H 0.530 2.344 3.589
H 1.046 -1.671 -2.798
C -0.029 -0.583 -1.301
H 0.408 2.061 -3.199
H 0.717 -3.403 3.619
H 1.728 2.646 1.310
H 0.588 -3.860 0.550
C 0.077 2.682 2.674
H -1.071 1.830 -4.146
H -1.573 4.516 -1.153
H -0.937 -1.192 -1.422
H 1.728 -0.095 -2.394
O -0.439 -0.277 1.642

Rotational constants (GHz): 0.381, 0.221, 0.158

CC(C)(C)c1cccc(C#N)n1, C10H12N2

24
CC(C)(C)c1cccc(C#N)n1 C10H12N2
H 1.357 -2.041 0.034
C -1.224 1.758 1.673
C -0.111 -0.794 -0.957
H 0.550 0.668 -2.425
H -2.235 0.686 0.120
H 0.429 -2.867 -1.228
H -1.863 -0.036 -2.010
C 2.384 1.466 2.422
H -2.110 2.276 2.009
C 0.874 -0.290 -2.016
C -0.136 0.203 0.191
H 1.865 -0.165 -1.586
H -1.411 -1.690 -2.410
H -0.315 -2.528 0.339
N 3.399 1.656 2.944
H 0.107 2.656 3.124
C 0.372 -2.142 -0.416
H 0.933 -1.008 -2.835
H -2.216 -1.355 -0.881
N 1.043 0.410 0.789
C -0.005 1.974 2.295
C -1.486 -0.971 -1.594
C -1.292 0.865 0.612
C 1.092 1.271 1.807

Rotational constants (GHz): 1.652, 0.651, 0.520

Fc1cc(F)nc(Cl)n1, C4HClF2N2

10
Fc1cc(F)nc(Cl)n1 C4HClF2N2
C 0.843 -0.572 0.691
F 1.664 -1.324 1.398
H -0.407 -2.232 0.064
N -0.791 1.021 -0.726
C 0.263 1.442 -0.043
Cl 0.570 3.127 -0.093
C -0.213 -1.174 0.034
C -0.997 -0.276 -0.667
F -2.040 -0.728 -1.335
N 1.108 0.716 0.676

Rotational constants (GHz): 1.830, 1.206, 0.727